Calculated electron affinities of radicals (isolated molecules, 298.15 K, ±0.5 kcal/mol):

| radical | anion | electron affinity (kcal/mol) |
| --- | --- | --- |
| NC(=O)[C]1CC(N)CO1 | NC(=O)[C-]1CC(N)CO1 | 23.4 |
| [NH]C1COC(C(N)=O)C1 | [NH-]C1COC(C(N)=O)C1 | 30.9 |
| CC[CH]C(=O)N(C)C | CC[CH-]C(=O)N(C)C | 33.9 |
| CSC(C)[CH]C(N)=O | CSC(C)[CH-]C(N)=O | 42.2 |
| CC(=O)[C]1CCCCC1C(N)=O | CC(=O)[C-]1CCCCC1C(N)=O | 48.9 |
| CSCC[CH]S(C)(=O)=O | CSCC[CH-]S(C)(=O)=O | 50.6 |
| [CH2]S(=O)(=O)CCCSC | [CH2-]S(=O)(=O)CCCSC | 53.4 |
| CC1CCCC([O])O1 | CC1CCCC([O-])O1 | 54.5 |
| [CH2]S(=O)(=O)c1ccc(CC)s1 | [CH2-]S(=O)(=O)c1ccc(CC)s1 | 54.9 |
| [CH2]C(=O)C1CCCCC1C(N)=O | [CH2-]C(=O)C1CCCCC1C(N)=O | 57.0 |
| CC1=Nc2ccc(C)cc2[N]1 | Cc1ccc2nc(C)[n-]c2c1 | 68.5 |
| CSC(C)CC([NH])=O | CSC(C)CC([NH-])=O | 70.7 |
| CC(=O)C1CCCCC1C([NH])=O | CC(=O)C1CCCCC1C([NH-])=O | 71.2 |
| [NH]C(=O)C1CC(N)CO1 | [NH-]C(=O)C1CC(N)CO1 | 71.7 |